Calculated reaction enthalpies from bond strengths (isolated molecules, 298.15 K, bond dissociation enthalpies in kJ/mol, machine-learned potential, ±2 kJ/mol)

NC(=O)C1CCCSC1 + Cl (hydrogen chloride) → NCl + O=CC1CCCSC1
Broken: N-C in NC(=O)C1CCCSC1 411.2, Cl-H in Cl (hydrogen chloride) 431.1
Formed: N-Cl in NCl 256.4, C-H in O=CC1CCCSC1 372.5
ΔH = 842.3 - 628.9 = 213.4 kJ/mol

NCC=CCBr + Br (hydrogen bromide) → NCC=C(Br)CBr + [H][H] (hydrogen)
Broken: C-H in NCC=CCBr 449.3, Br-H in Br (hydrogen bromide) 364.7
Formed: C-Br in NCC=C(Br)CBr 321.3, H-H in [H][H] (hydrogen) 435.4
ΔH = 814.0 - 756.7 = 57.3 kJ/mol

CC(=O)Oc1ncccc1CO + Br (hydrogen bromide) → OCBr + CC(=O)Oc1ccccn1 (2-acetoxypyridine)
Broken: C-C in CC(=O)Oc1ncccc1CO 431.7, Br-H in Br (hydrogen bromide) 364.7
Formed: C-Br in OCBr 287.5, C-H in CC(=O)Oc1ccccn1 (2-acetoxypyridine) 476.8
ΔH = 796.4 - 764.3 = 32.1 kJ/mol

NCC1CCC(C2CC2)CC1C(N)=O + O (water) → NCC1CCC(C2CC2)CC1C(=O)O + N (ammonia)
Broken: C-N in NCC1CCC(C2CC2)CC1C(N)=O 413.7, O-H in O (water) 496.4
Formed: C-O in NCC1CCC(C2CC2)CC1C(=O)O 447.8, N-H in N (ammonia) 448.6
ΔH = 910.1 - 896.4 = 13.7 kJ/mol